## Reaction enthalpies from bond strengths (calculated, gas phase, 298.15 K, bond dissociation enthalpies in kJ/mol, from a machine-learned potential, ±2 kJ/mol)

Cn1nnc(NN)n1 + CCl → CNN + Cn1nnc(Cl)n1: ΔH 47.5 kJ/mol
  broken: N-C in Cn1nnc(NN)n1 396.5, C-Cl in CCl 349.7
  formed: N-C in CNN 275.2, C-Cl in Cn1nnc(Cl)n1 423.5